Enthalpies of isomers, computed (gas phase, 298.15 K)

C10H14N4O3S (±0.3 kcal/mol):

isomer	relative enthalpy (kcal/mol)
CC(=O)[C@@H](/C=C/N1CCCOC1)Oc1nnsn1	0.0
CC(=O)[C@@H](/C=C\N1CCCOC1)Oc1nnsn1	0.3

C5H11NSi (±0.17 kcal/mol):

isomer	relative enthalpy (kcal/mol)
N/C=C/[C@@H]1C[C@H]1[SiH3]	1.4
N/C=C\[C@@H]1C[C@H]1[SiH3]	0.0
N/C=C/[C@@H]1C[C@@H]1[SiH3]	1.6
N/C=C\[C@@H]1C[C@@H]1[SiH3]	0.1

C12H19BO2S (±0.7 kcal/mol):

isomer	relative enthalpy (kcal/mol)
CCc1ccc(SC)c(B(O)OC(C)C)c1	0.0
C#C[C@@]1(CB(O)O)CC[C@H]2CCCC[C@@H]2S1	20.3

C10H8F2 (±0.2 kcal/mol):

isomer	relative enthalpy (kcal/mol)
C=C(/C=C/F)c1ccc(F)cc1	0.0
C=C(/C=C\F)c1ccc(F)cc1	1.0

C11H16ClN3O2S2 (±0.3 kcal/mol):

isomer	relative enthalpy (kcal/mol)
NS(=O)(=O)c1cc(CCC[C@@H]2CCS[C@@H]2Cl)cnn1	0.0
NS(=O)(=O)c1cc(CCC[C@@H]2CCS[C@H]2Cl)cnn1	1.8

C14H15N (±0.7 kcal/mol):

isomer	relative enthalpy (kcal/mol)
C=Cc1ccc(C)c2c(CN)cccc12	22.3
C=Cc1ccc2cc(N(C)C)ccc2c1	23.9
c1cnc2c3c(ccc2c1)CCCCC3	0.0
c1ccc2c3c(ccc2c1)CCNCC3	7.7

C8H13F3OSi (±0.2 kcal/mol):

isomer	relative enthalpy (kcal/mol)
C=C(/C=C/OC(F)(F)F)[Si](C)(C)C	0.0
C=C(/C=C\OC(F)(F)F)[Si](C)(C)C	0.8

C7H10N2O4S2 (±0.2 kcal/mol):

isomer	relative enthalpy (kcal/mol)
Cc1c(NO)sc(S(C)(=O)=O)c1/C=N/O	0.0
Cc1c(NO)sc(S(C)(=O)=O)c1/C=N\O	1.3